# Vibrations, calculated (gas phase, harmonic)

## C[Si](C)(C)[C@@H](CCl)CC=O, C7H15ClOSi

Frequencies (harmonic, cm-1): 42, 56, 86, 116, 136, 145, 156, 173, 180, 191, 199, 202, 221, 230, 296, 328, 497, 566, 647, 679, 698, 700, 704, 720, 750, 770, 797, 855, 866, 875, 883, 954, 968, 1070, 1094, 1161, 1217, 1246, 1288, 1289, 1296, 1310, 1337, 1384, 1416, 1445, 1459, 1461, 1462, 1470, 1473, 1479, 1503, 1778, 2926, 3003, 3012, 3025, 3026, 3030, 3056, 3097, 3104, 3106, 3107, 3111, 3114, 3130, 3157
Zero-point energy: 540.3 kJ/mol
Entropy at 298.15 K (vibrations below 60 cm^-1 counted as 60): 499.5 J/(mol K)
Rotational constants (GHz): 1.058, 0.739, 0.550

## C[Si](C)(C)[C@@H](CN)CC=O, C7H17NOSi

Frequencies (harmonic, cm-1): 35, 66, 100, 122, 140, 148, 165, 169, 176, 196, 207, 208, 222, 252, 268, 318, 372, 429, 607, 665, 676, 693, 699, 704, 744, 769, 801, 832, 860, 861, 880, 885, 983, 985, 1041, 1089, 1134, 1144, 1199, 1278, 1287, 1289, 1296, 1307, 1343, 1383, 1416, 1422, 1457, 1459, 1460, 1461, 1471, 1472, 1478, 1517, 1655, 1777, 2920, 2981, 3000, 3014, 3024, 3027, 3028, 3034, 3056, 3102, 3104, 3109, 3110, 3112, 3124, 3498, 3585
Zero-point energy: 609.5 kJ/mol
Entropy at 298.15 K (vibrations below 60 cm^-1 counted as 60): 497.5 J/(mol K)
Rotational constants (GHz): 1.127, 0.939, 0.658

## C[Si](C)(C)C[C@@H](CC=O)c1ccc(F)cc1, C13H19FOSi

Frequencies (harmonic, cm-1): 33, 43, 53, 65, 70, 107, 140, 148, 154, 161, 170, 183, 200, 205, 211, 226, 244, 259, 321, 388, 421, 425, 441, 517, 546, 608, 642, 658, 676, 678, 679, 702, 706, 732, 747, 776, 790, 829, 832, 850, 856, 863, 882, 901, 917, 957, 964, 977, 1034, 1064, 1098, 1112, 1155, 1177, 1213, 1216, 1266, 1273, 1286, 1288, 1292, 1295, 1321, 1335, 1368, 1394, 1419, 1447, 1449, 1452, 1457, 1460, 1461, 1470, 1472, 1477, 1552, 1642, 1658, 1778, 2922, 3008, 3012, 3024, 3025, 3025, 3045, 3058, 3067, 3102, 3107, 3108, 3109, 3111, 3115, 3178, 3178, 3214, 3214
Zero-point energy: 753.4 kJ/mol
Entropy at 298.15 K (vibrations below 60 cm^-1 counted as 60): 585.8 J/(mol K)
Rotational constants (GHz): 0.574, 0.326, 0.244